**Computed bond dissociation enthalpies (isolated molecules, 298.15 K, from a machine-learned potential, ±0.6 kcal/mol)**

C#Cc1cccc(S(=O)(=O)NCC=O)c1

bond  radicals formed                                        bond dissociation enthalpy (kcal/mol)
C-C   [C]#C + O=CCNS(=O)(=O)c1c[c]ccc1                       139.7
C-H   [C]#Cc1cccc(S(=O)(=O)NCC=O)c1 + hydrogen atom, [H]     131.8
C-H   C#Cc1[c]c(S(=O)(=O)NCC=O)ccc1 + hydrogen atom, [H]     115.2
C-H   C#Cc1cc[c]c(S(=O)(=O)NCC=O)c1 + hydrogen atom, [H]     114.8
C-H   C#Cc1[c]ccc(S(=O)(=O)NCC=O)c1 + hydrogen atom, [H]     114.4
C-H   C#Cc1c[c]cc(S(=O)(=O)NCC=O)c1 + hydrogen atom, [H]     113.5
N-H   C#Cc1cccc(S(=O)(=O)[N]CC=O)c1 + hydrogen atom, [H]     105.1
C-H   C#Cc1cccc(S(=O)(=O)NC[C]=O)c1 + hydrogen atom, [H]     90.5
C-S   C#Cc1c[c]ccc1 + O=CCN[S](=O)=O                         85.2
C-N   C#Cc1cccc(S([NH])(=O)=O)c1 + [CH2]C=O                  82.6
C-H   C#Cc1cccc(S(=O)(=O)N[CH]C=O)c1 + hydrogen atom, [H]    81.1
C-C   C#Cc1cccc(S(=O)(=O)N[CH2])c1 + formyl radical, [CH]=O  78.8
N-S   C#Cc1cccc([S](=O)=O)c1 + [NH]CC=O                      74.6

C#Cc1cccc(S(=O)(=O)NCCO)c1

bond  radicals formed                                         bond dissociation enthalpy (kcal/mol)
C-C   [C]#C + O=S(=O)(NCCO)c1c[c]ccc1                         139.7
C-H   [C]#Cc1cccc(S(=O)(=O)NCCO)c1 + hydrogen atom, [H]       132.0
C-H   C#Cc1[c]c(S(=O)(=O)NCCO)ccc1 + hydrogen atom, [H]       115.8
C-H   C#Cc1cc[c]c(S(=O)(=O)NCCO)c1 + hydrogen atom, [H]       114.8
C-H   C#Cc1[c]ccc(S(=O)(=O)NCCO)c1 + hydrogen atom, [H]       114.4
C-H   C#Cc1c[c]cc(S(=O)(=O)NCCO)c1 + hydrogen atom, [H]       113.5
O-H   C#Cc1cccc(S(=O)(=O)NCC[O])c1 + hydrogen atom, [H]       106.4
N-H   C#Cc1cccc(S(=O)(=O)[N]CCO)c1 + hydrogen atom, [H]       101.9
C-O   C#Cc1cccc(S(=O)(=O)NC[CH2])c1 + hydroxyl radical, [OH]  96.2
C-H   C#Cc1cccc(S(=O)(=O)N[CH]CO)c1 + hydrogen atom, [H]      95.4
C-H   C#Cc1cccc(S(=O)(=O)NC[CH]O)c1 + hydrogen atom, [H]      94.3
C-N   C#Cc1cccc(S([NH])(=O)=O)c1 + [CH2]CO                    91.8
C-S   C#Cc1c[c]ccc1 + O=[S](=O)NCCO                           84.8
C-C   C#Cc1cccc(S(=O)(=O)N[CH2])c1 + [CH2]O                   84.0
N-S   C#Cc1cccc([S](=O)=O)c1 + [NH]CCO                        74.6

C#Cc1cccc(S(=O)(=O)NCCl)c1

bond  radicals formed                                     bond dissociation enthalpy (kcal/mol)
C-C   [C]#C + O=S(=O)(NCCl)c1c[c]ccc1                     139.7
C-H   [C]#Cc1cccc(S(=O)(=O)NCCl)c1 + hydrogen atom, [H]   132.1
C-H   C#Cc1[c]c(S(=O)(=O)NCCl)ccc1 + hydrogen atom, [H]   115.4
C-H   C#Cc1cc[c]c(S(=O)(=O)NCCl)c1 + hydrogen atom, [H]   114.6
C-H   C#Cc1[c]ccc(S(=O)(=O)NCCl)c1 + hydrogen atom, [H]   114.4
C-H   C#Cc1c[c]cc(S(=O)(=O)NCCl)c1 + hydrogen atom, [H]   113.5
N-H   C#Cc1cccc(S(=O)(=O)[N]CCl)c1 + hydrogen atom, [H]   105.2
C-H   C#Cc1cccc(S(=O)(=O)N[CH]Cl)c1 + hydrogen atom, [H]  96.0
C-N   C#Cc1cccc(S([NH])(=O)=O)c1 + [CH2]Cl                88.8
C-S   C#Cc1c[c]ccc1 + O=[S](=O)NCCl                       85.3
C-Cl  C#Cc1cccc(S(=O)(=O)N[CH2])c1 + chlorine atom, [Cl]  80.4
N-S   C#Cc1cccc([S](=O)=O)c1 + [NH]CCl                    74.3